Reaction enthalpies from bond strengths (computed, gas phase, 298.15 K, bond dissociation enthalpies in kcal/mol, ±0.5 kcal/mol)

O=[N+]([O-])C=CC[N+](=O)[O-] + CCl → C[N+](=O)[O-] + O=[N+]([O-])CC=CCl; broken N-C in O=[N+]([O-])C=CC[N+](=O)[O-] 69.2, C-Cl in CCl 83.6; formed N-C in C[N+](=O)[O-] 60.5, C-Cl in O=[N+]([O-])CC=CCl 94.9; ΔH 152.8 - 155.4 = -2.6 kcal/mol